**Isomers, calculated (isolated molecules, 298.15 K)**

C3H7BrSi (±0.6 kJ/mol):

isomer	enthalpy above the lowest of these (kJ/mol)
[SiH3]C/C=C/Br	6.0
[SiH3]C/C=C\Br	0.0

C10H14N4O2S (±1.1 kJ/mol):

isomer	enthalpy above the lowest of these (kJ/mol)
O=C(c1ncsn1)N1CCC[C@H]2C[C@H](NO)[C@@H]21	54.1
O=C(c1ncsn1)N1CCC[C@H]2C[C@@H](NO)[C@@H]21	39.7
O=C(c1ncsn1)N1CCC[C@H]2C[C@@H](NO)[C@H]21	15.9
O=C(c1ncsn1)N1CCC[C@H]2C[C@H](NO)[C@H]21	0.0

C7H7NO2 (±0.8 kJ/mol):

isomer	enthalpy above the lowest of these (kJ/mol)
C=CO[C@H](C#N)/C=C\C=O	6.4
C=CO[C@H](C#N)/C=C/C=O	0.0

C6H8BrNO2 (±0.8 kJ/mol):

isomer	enthalpy above the lowest of these (kJ/mol)
NC(=O)C/C=C/C(=O)CBr	6.3
NC(=O)C/C=C\C(=O)CBr	0.0

C12H18FNSi (±1 kJ/mol):

isomer	enthalpy above the lowest of these (kJ/mol)
C/N=C(/C[Si](C)(C)C)c1ccc(F)cc1	7.3
C/N=C(\C[Si](C)(C)C)c1ccc(F)cc1	0.0

C14H21N3O3 (±1.3 kJ/mol):

isomer	enthalpy above the lowest of these (kJ/mol)
O[C@H](CO[C@@H]1C[C@@H](Nc2ccnnc2)C1)[C@H]1CCOC1	4.2
O[C@H](CO[C@@H]1C[C@@H](Nc2ccnnc2)C1)[C@@H]1CCOC1	3.7
O[C@H](CO[C@@H]1C[C@H](Nc2ccnnc2)C1)[C@@H]1CCOC1	0.8
O[C@H](CO[C@@H]1C[C@H](Nc2ccnnc2)C1)[C@H]1CCOC1	0.0